Proton affinities (computed, isolated molecules, 298.15 K, machine-learned potential, ±0.02 eV)

COc1ccc(CN=C=O)cc1

| ion formed | atom | proton affinity (eV) |
| --- | --- | --- |
| COc1ccc(C[NH+]=C=O)cc1 | N | 8.487 |
| C[OH+]c1ccc(CN=C=O)cc1 | O | 8.059 |
| COc1ccc(CN=C=[OH+])cc1 | O | 7.792 |

NC(=O)COC(=S)CBr

| ion formed | atom | proton affinity (eV) |
| --- | --- | --- |
| NC(=[OH+])COC(=S)CBr | O | 8.982 |
| NC(=O)COC(=[SH+])CBr | S | 8.664 |